**Tautomers, calculated (isolated molecules, 298.15 K, from a machine-learned potential, ±0.5 kcal/mol)**

tautomer A: tautomer B | ΔH (A to B) (kcal/mol) | ΔG (A to B) (kcal/mol)
C=C(O)Oc1cscc1C(=O)OC: COC(=O)c1cscc1OC(C)=O | -24.7 | -25.5
CC(O)=CCN(C=O)CN: CC(=O)CCN(C=O)CN | -6.8 | -7.8
C=C(O)CCN(C=O)CN: CC(=O)CCN(C=O)CN | -11.7 | -13.1
CC(=O)OCOC(O)=C(C)O: CC(=O)OCOC(=O)C(C)O | -24.0 | -24.0
C=C(O)OCOC(O)=C(C)O: CC(=O)OCOC(=O)C(C)O | -48.2 | -49.2
CC(=O)OCOC(O)C(C)=O: CC(=O)OCOC(=O)C(C)O | -10.6 | -10.3
C=C(O)OCOC(O)C(C)=O: CC(=O)OCOC(=O)C(C)O | -35.6 | -36.7
N#Cc1ccc2[nH]c(CN)nc2c1: N#Cc1ccc2nc(CN)[nH]c2c1 | 0.0 | 0.0
C=C(O)OC(CC1CO1)SC: CSC(CC1CO1)OC(C)=O | -26.9 | -29.3
O=[N+]([O-])CCCCC=[N+]([O-])O: O=[N+]([O-])CCCCC[N+](=O)[O-] | -11.1 | -11.0
[O-][N+](O)=CCCCC=[N+]([O-])O: O=[N+]([O-])CCCCC[N+](=O)[O-] | -22.7 | -22.3